# Electron affinities of radicals, calculated (gas phase, 298.15 K, ±0.02 eV)

radical: anion, electron affinity (eV)
[CH2]S(=O)(=O)C1CCCC1CO: [CH2-]S(=O)(=O)C1CCCC1CO, 2.597
CS(=O)(=O)[C]1CCCC1CO: CS(=O)(=O)[C-]1CCCC1CO, 2.060
CS(=O)(=O)C1CCCC1C[O]: CS(=O)(=O)C1CCCC1C[O-], 2.669
[CH2]S(=O)(=O)C1CCCC1Cl: [CH2-]S(=O)(=O)C1CCCC1Cl, 2.544
[CH2]S(=O)(=O)C1CCCC1F: [CH2-]S(=O)(=O)C1CCCC1F, 2.463
CS(=O)(=O)[C]1CCCC1F: CS(=O)(=O)[C-]1CCCC1F, 2.321
[CH2]S(=O)(=O)C1CCCC1P(=O)(O)O: [CH2-]S(=O)(=O)C1CCCC1P(=O)(O)O, 3.002
CS(=O)(=O)[C]1CCCC1P(=O)(O)O: CS(=O)(=O)[C-]1CCCC1P(=O)(O)O, 2.382
CS(=O)(=O)C1CCCC1P([O])(=O)O: CS(=O)(=O)C1CCCC1P(=O)([O-])O, 4.637
[CH2]S(=O)(=O)C1CCCC1S: [CH2-]S(=O)(=O)C1CCCC1S, 2.486
CS(=O)(=O)[C]1CCCC1S: CS(=O)(=O)[C-]1CCCC1S, 1.988
CS(=O)(=O)C1CCCC1[S]: CS(=O)(=O)C1CCCC1[S-], 2.756
[CH2]S(=O)(=O)C1CCCC1S(C)(=O)=O: [CH2-]S(=O)(=O)C1CCCC1S(C)(=O)=O, 2.762
CS(=O)(=O)[C]1CCCC1S(C)(=O)=O: CS(=O)(=O)[C-]1CCCC1S(C)(=O)=O, 2.552